# Enthalpies of isomers (calculated, gas phase, 298.15 K)

## C11H12O3 (±0.6 kcal/mol)

isomer                         relative enthalpy (kcal/mol)
Cc1ccc(C(=O)/C=C/C(O)O)cc1     0.0
O=C(/C=C/C(O)O)Cc1ccccc1       3.3
O=C(/C=C\[C@@H](O)CO)c1ccccc1  7.2

## C15H28O2 (±0.3 kcal/mol)

isomer                                       relative enthalpy (kcal/mol)
CCO[C@@]1(CCO)CC[C@@H]2CCC[C@H](C)C[C@@H]21  0.0
CCO[C@@]1(CCO)CC[C@H]2CCC[C@@H](C)C[C@H]21   0.1
CCO[C@@]1(CCO)CC[C@@H]2CCC[C@H](C)C[C@H]21   0.3
CCO[C@@]1(CCO)CC[C@@H]2CCC[C@@H](C)C[C@H]21  1.5

## C10H16O2 (±0.2 kcal/mol)

isomer                           relative enthalpy (kcal/mol)
C=C[C@@H](C)C[C@H](C=C)C(=O)OC   0.0
C=C[C@@H](C)C[C@@H](C=C)C(=O)OC  0.3